Bond dissociation enthalpies, calculated (gas phase, 298.15 K, machine-learned potential, ±0.02 eV)

O=CN1CCC(S)OC1

| bond | radicals formed | bond dissociation enthalpy (eV) |
| --- | --- | --- |
| C-S | O=CN1CC[CH]OC1 + sulfanyl radical ([SH]) | 3.160 |
| S-H | O=CN1CCC([S])OC1 + hydrogen atom ([H]) | 3.804 |
| C-H | O=CN1CC[C](S)OC1 + hydrogen atom ([H]) | 4.089 |
| C-H | O=[C]N1CCC(S)OC1 + hydrogen atom ([H]) | 4.108 |
| C-N | formyl radical ([CH]=O) + SC1CC[N]CO1 | 4.124 |
| C-H | O=CN1[CH]CC(S)OC1 + hydrogen atom ([H]) | 4.134 |
| C-H | O=CN1[CH]OC(S)CC1 + hydrogen atom ([H]) | 4.157 |
| C-H | O=CN1C[CH]C(S)OC1 + hydrogen atom ([H]) | 4.345 |

CC(C)C=CN

| bond | radicals formed | bond dissociation enthalpy (eV) |
| --- | --- | --- |
| C-C | methyl radical ([CH3]) + C[CH]C=CN | 3.147 |
| C-H | C[C](C)C=CN + hydrogen atom ([H]) | 3.554 |
| N-H | CC(C)C=C[NH] + hydrogen atom ([H]) | 3.737 |
| C-C | isopropyl radical (C[CH]C) + [CH]=CN | 4.316 |
| C-N | [CH]=CC(C)C + amino radical ([NH2]) | 4.383 |
| C-H | [CH2]C(C)C=CN + hydrogen atom ([H]) | 4.414 |
| C-H | CC(C)C=[C]N + hydrogen atom ([H]) | 4.608 |
| C-H | CC(C)[C]=CN + hydrogen atom ([H]) | 4.771 |

CC(=O)NC1CCN(C(N)=O)C1

| bond | radicals formed | bond dissociation enthalpy (eV) |
| --- | --- | --- |
| C-C | methyl radical ([CH3]) + NC(=O)N1CCC(N[C]=O)C1 | 3.843 |
| C-N | CC(=O)NC1CC[N]C1 + N[C]=O | 3.886 |
| C-H | CC(=O)NC1C[CH]N(C(N)=O)C1 + hydrogen atom ([H]) | 3.984 |
| C-H | CC(=O)NC1[CH]N(C(N)=O)CC1 + hydrogen atom ([H]) | 4.028 |
| C-H | CC(=O)N[C]1CCN(C(N)=O)C1 + hydrogen atom ([H]) | 4.096 |
| C-N | CC([NH])=O + NC(=O)N1C[CH]CC1 | 4.163 |
| C-N | CC(=O)NC1CCN([C]=O)C1 + amino radical ([NH2]) | 4.214 |
| C-N | acetyl radical (C[C]=O) + [NH]C1CCN(C(N)=O)C1 | 4.219 |
| C-H | [CH2]C(=O)NC1CCN(C(N)=O)C1 + hydrogen atom ([H]) | 4.297 |
| C-H | CC(=O)NC1[CH]CN(C(N)=O)C1 + hydrogen atom ([H]) | 4.327 |
| N-H | CC(=O)[N]C1CCN(C(N)=O)C1 + hydrogen atom ([H]) | 4.677 |
| N-H | CC(=O)NC1CCN(C([NH])=O)C1 + hydrogen atom ([H]) | 4.731 |

CC(=O)NC[Si](C)(C)C

| bond | radicals formed | bond dissociation enthalpy (eV) |
| --- | --- | --- |
| C-Si | [CH2]NC(C)=O + C[Si](C)C | 3.561 |
| C-C | methyl radical ([CH3]) + C[Si](C)(C)CN[C]=O | 3.821 |
| C-H | CC(=O)N[CH][Si](C)(C)C + hydrogen atom ([H]) | 3.837 |
| C-N | CC([NH])=O + [CH2][Si](C)(C)C | 3.950 |
| C-N | acetyl radical (C[C]=O) + C[Si](C)(C)C[NH] | 4.011 |
| C-Si | CC(=O)NC[Si](C)C + methyl radical ([CH3]) | 4.024 |
| C-H | [CH2]C(=O)NC[Si](C)(C)C + hydrogen atom ([H]) | 4.263 |
| N-H | CC(=O)[N]C[Si](C)(C)C + hydrogen atom ([H]) | 4.362 |
| C-H | [CH2][Si](C)(C)CNC(C)=O + hydrogen atom ([H]) | 4.380 |

CC(C)(C)N1CC(Cl)CC1=O

| bond | radicals formed | bond dissociation enthalpy (eV) |
| --- | --- | --- |
| C-Cl | CC(C)(C)N1C[CH]CC1=O + chlorine atom ([Cl]) | 3.586 |
| C-C | methyl radical ([CH3]) + C[C](C)N1CC(Cl)CC1=O | 3.622 |
| C-H | CC(C)(C)N1[CH]C(Cl)CC1=O + hydrogen atom ([H]) | 3.863 |
| C-N | tert-butyl radical (C[C](C)C) + O=C1CC(Cl)C[N]1 | 3.986 |
| C-H | CC(C)(C)N1CC(Cl)[CH]C1=O + hydrogen atom ([H]) | 4.139 |
| C-H | CC(C)(C)N1C[C](Cl)CC1=O + hydrogen atom ([H]) | 4.177 |
| C-H | [CH2]C(C)(C)N1CC(Cl)CC1=O + hydrogen atom ([H]) | 4.464 |